Conformers (computed, gas phase, atoms numbered as in the SMILES, hydrogens last, ±0.1 kcal/mol)

CO[C@H]1NC[C@@](C#N)(CN)N1

| conformer | shape | ΔE (kcal/mol) |
| --- | --- | --- |
| 1 | C1-O2-C3-N4 176°; C5-C6-C9-N10 178°; C6-C9-N10-H21 66° | 0.00 |
| 2 | C1-O2-C3-N4 175°; C5-C6-C9-N10 64°; C6-C9-N10-H21 47° | 0.61 |
| 3 | C1-O2-C3-N4 175°; C5-C6-C9-N10 58°; C6-C9-N10-H21 178° | 0.88 |
| 4 | C1-O2-C3-N4 178°; C5-C6-C9-N10 -63°; C6-C9-N10-H21 60° | 0.95 |
| 5 | C1-O2-C3-N4 70°; C5-C6-C9-N10 -62°; C6-C9-N10-H21 167° | 1.65 |

O=C(Oc1cncnc1)c1cnc(C(=O)O)nn1

| conformer | shape | ΔE (kcal/mol) |
| --- | --- | --- |
| 1 | O1-C2-O3-C4 -2°; C2-O3-C4-C5 -131°; O1-C2-C10-C11 -4°; N12-C13-C14-O15 -1°; C13-C14-O16-H23 0°; hydrogen bond O16-H···N17 2.00 Å | 0.00 |
| 2 | O1-C2-O3-C4 2°; C2-O3-C4-C5 132°; O1-C2-C10-C11 4°; N12-C13-C14-O15 -180°; C13-C14-O16-H23 0°; hydrogen bond O16-H···N12 2.02 Å | 1.52 |
| 3 | O1-C2-O3-C4 2°; C2-O3-C4-C5 -53°; O1-C2-C10-C11 4°; N12-C13-C14-O15 0°; C13-C14-O16-H23 -180° | 1.88 |
| 4 | O1-C2-O3-C4 2°; C2-O3-C4-C5 -53°; O1-C2-C10-C11 5°; N12-C13-C14-O15 179°; C13-C14-O16-H23 180° | 2.28 |

CS(=O)(=O)c1nnc(O[C@H](Cl)c2nnsn2)c(C(F)(F)F)n1

| conformer | shape | ΔE (kcal/mol) |
| --- | --- | --- |
| 1 | C1-S2-C5-N6 -2°; N7-C8-O9-C10 -8°; C8-O9-C10-Cl11 -75°; O9-C10-C12-N13 -139°; C8-C17-C18-F19 -61° | 0.00 |
| 2 | C1-S2-C5-N6 3°; N7-C8-O9-C10 2°; C8-O9-C10-Cl11 -171°; O9-C10-C12-N13 -158°; C8-C17-C18-F19 59° | 0.37 |
| 3 | C1-S2-C5-N6 -3°; N7-C8-O9-C10 4°; C8-O9-C10-Cl11 -173°; O9-C10-C12-N13 18°; C8-C17-C18-F19 -179° | 0.69 |
| 4 | C1-S2-C5-N6 1°; N7-C8-O9-C10 0°; C8-O9-C10-Cl11 71°; O9-C10-C12-N13 -28°; C8-C17-C18-F19 60° | 1.62 |

CC#C[C@H]1C[C@H]1/C=C/C#N

| conformer | shape | ΔE (kcal/mol) |
| --- | --- | --- |
| 1 | C5-C6-C7-C8 15° | 0.00 |
| 2 | C5-C6-C7-C8 113° | 1.22 |

CC#C[C@H]1C[C@H]1/C=C\C#N

| conformer | shape | ΔE (kcal/mol) |
| --- | --- | --- |
| 1 | C5-C6-C7-C8 -143° | 0.00 |
| 2 | C5-C6-C7-C8 -73° | 2.82 |

CC#C[C@H]1C[C@@H]1/C=C\C#N

| conformer | shape | ΔE (kcal/mol) |
| --- | --- | --- |
| 1 | C5-C6-C7-C8 147° | 0.00 |
| 2 | C5-C6-C7-C8 148° | 0.01 |
| 3 | C5-C6-C7-C8 -32° | 2.09 |
| 4 | C5-C6-C7-C8 30° | 2.31 |